Calculated conformers of O=C(Cc1ccccc1)OC(=O)C[N+](=O)[O-] (gas phase, atoms numbered as in the SMILES, hydrogens last, ±0.004 eV)

{"conformer": "1", "shape": "O1-C2-C3-C4 132°; C2-C3-C4-C5 111°; O1-C2-O10-C11 141°; C2-O10-C11-O12 -24°; O10-C11-C13-N14 178°", "energy_above_the_lowest_ev": 0.000}
{"conformer": "2", "shape": "O1-C2-C3-C4 -1°; C2-C3-C4-C5 -75°; O1-C2-O10-C11 24°; C2-O10-C11-O12 -161°; O10-C11-C13-N14 41°", "energy_above_the_lowest_ev": 0.055}
{"conformer": "3", "shape": "O1-C2-C3-C4 144°; C2-C3-C4-C5 -55°; O1-C2-O10-C11 140°; C2-O10-C11-O12 -26°; O10-C11-C13-N14 20°", "energy_above_the_lowest_ev": 0.060}
{"conformer": "4", "shape": "O1-C2-C3-C4 -101°; C2-C3-C4-C5 -90°; O1-C2-O10-C11 16°; C2-O10-C11-O12 -158°; O10-C11-C13-N14 158°", "energy_above_the_lowest_ev": 0.067}
{"conformer": "5", "shape": "O1-C2-C3-C4 99°; C2-C3-C4-C5 -85°; O1-C2-O10-C11 -18°; C2-O10-C11-O12 154°; O10-C11-C13-N14 -154°", "energy_above_the_lowest_ev": 0.068}